**Calculated isomers (gas phase, 298.15 K)**

C9H17FN2O2 (±0.2 kcal/mol)

isomer                                   relative enthalpy (kcal/mol)
CO[C@@H]1CONC[C@H]2C[C@@H](CN)[C@@]21F   3.6
CO[C@@H]1CONC[C@@H]2C[C@H](CN)[C@@]21F   4.4
CO[C@@H]1CONC[C@@H]2C[C@@H](CN)[C@@]21F  0.0
CO[C@@H]1CONC[C@@H]2C[C@H](CN)[C@]21F    3.8

C5H7NO3 (±0.19 kcal/mol)

isomer                    relative enthalpy (kcal/mol)
CC(=O)/C=C\C[N+](=O)[O-]  0.0
CC(=O)/C=C/C[N+](=O)[O-]  0.1

C11H12F3NO (±0.7 kcal/mol)

isomer                               relative enthalpy (kcal/mol)
O=CN(CCc1ccccc1)CC(F)(F)F            10.6
CC(=O)NCCc1cccc(C(F)(F)F)c1          0.4
NCC/C(O)=C/c1ccc(C(F)(F)F)cc1        19.4
CO/C(Cc1ccccc1)=N/CC(F)(F)F          25.8
Nc1ccc([C@@H]2CC[C@H]2OC(F)(F)F)cc1  26.9
C/N=C(/COC)c1ccc(C(F)(F)F)cc1        42.8
CC[C@@H](NC(=O)c1ccccc1)C(F)(F)F     0.0
CO/C(C)=N/Cc1ccc(C(F)(F)F)cc1        25.7

C9H11N3O (±0.6 kcal/mol)

isomer                       relative enthalpy (kcal/mol)
NC(=O)c1cnc2c(c1)CCNC2       0.0
CN(CO)c1ccc2cn[nH]c2c1       29.7
C=CCN(C)c1ccnc(C=O)n1        37.8
CC(=O)[C@@H]1Cc2ccnc(NN)c21  53.5